Calculated positions (Å), relaxed molecules. Atoms in no particular order

{"atoms": ["C", "H", "C", "H", "H", "H", "C", "H", "H", "N", "H", "C", "C", "H", "H", "H", "H", "C", "H", "P"],
 "positions": [[1.165, -1.836, -0.443], [2.126, 0.097, 0.15], [1.458, -0.661, 0.562], [-0.84, 3.237, 1.165], [-1.142, -1.671, -0.967], [-3.234, 1.574, 0.611], [-0.026, -0.341, 0.441], [-0.239, 2.454, -0.314], [1.804, -0.951, 1.556], [1.818, -1.891, -1.731], [-3.048, -0.164, 0.392], [-0.257, -1.327, -0.449], [-2.546, 0.796, 0.284], [2.792, -2.145, -1.634], [0.739, 2.455, 1.168], [-2.298, 0.953, -0.767], [1.273, -2.81, 0.036], [-0.274, 2.392, 0.774], [1.783, -0.985, -2.182], [-1.052, 0.825, 1.347]]}

Bonds of each atom but hydrogen, with their lengths:
C1: C3 1.574, N10 1.445, C12 1.510, H17 1.091
C3: C1 1.574, H2 1.091, C7 1.523, H9 1.092
C7: C3 1.523, C12 1.348, P20 1.798
N10: C1 1.445, H14 1.011, H19 1.013
C12: C1 1.510, H5 1.082, C7 1.348
C13: H6 1.089, H11 1.089, H16 1.091, P20 1.834
C18: H4 1.090, H8 1.090, H15 1.089, P20 1.841
P20: C7 1.798, C13 1.834, C18 1.841

Double bond: C7=C12

C1 [C@@H]: H17, N10, C3 clockwise seen from C12

SMILES: CP(C)C1=C[C@@H](N)C1

Atoms in the order of the SMILES: C18, P20, C13, C7, C12, C1, N10, C3

{"atoms": ["C", "H", "H", "C", "H", "H", "H", "S", "C", "O", "H", "C", "H", "H", "H", "H", "C"],
 "positions": [[-0.382, -0.781, 1.497], [0.795, -0.698, -2.59], [0.81, 1.531, 0.593], [0.568, -0.603, 0.579], [2.412, 1.344, -1.105], [-0.501, -1.779, 1.903], [-2.348, 0.001, 1.778], [-0.256, 1.132, -1.436], [-0.23, -0.403, -2.38], [2.227, 0.567, -0.571], [-0.745, -1.194, -1.842], [0.9, 0.69, -0.099], [-0.746, -0.205, -3.316], [-1.122, 1.245, 1.598], [-1.248, 0.328, 3.106], [1.183, -1.437, 0.267], [-1.317, 0.263, 2.019]]}

Bonds of each atom but hydrogen, with their lengths:
C1: C4 1.333, H6 1.084, C17 1.496
C4: C1 1.333, C12 1.497, H16 1.082
S8: C9 1.802, C12 1.822
C9: H2 1.087, S8 1.802, H11 1.086, H13 1.087
O10: H5 0.961, C12 1.414
C12: H3 1.093, C4 1.497, S8 1.822, O10 1.414
C17: C1 1.496, H7 1.091, H14 1.086, H15 1.091

Double bond: C1=C4

C12 [C@@H]: H3, O10, S8 clockwise seen from C4
C1=C4 Z: C17 and C12 on the same side

SMILES: C/C=C\[C@@H](O)SC

Atoms in the order of the SMILES: C17, C1, C4, C12, O10, S8, C9

{"atoms": ["N", "C", "H", "C", "C", "H", "H", "H", "C", "C", "H", "H", "H", "H", "H", "C", "H", "H", "C", "C", "C"],
 "positions": [[-4.431, 0.9, -2.435], [-0.25, 1.229, -0.8], [2.959, -0.644, 0.395], [0.642, 0.74, 0.023], [0.811, -1.134, 1.841], [-0.124, -1.456, 2.294], [-2.628, 1.982, -0.086], [-2.641, 3.223, -1.336], [-2.518, 2.155, -1.156], [0.778, -0.709, 0.351], [1.385, -3.146, 1.211], [0.028, -1.288, -0.187], [2.384, -1.893, -0.729], [1.253, -0.345, 2.451], [1.342, 1.421, 0.498], [-1.156, 1.695, -1.62], [-0.942, 1.775, -2.68], [2.671, -2.386, 2.164], [1.86, -2.201, 1.465], [2.171, -1.371, 0.201], [-3.594, 1.454, -1.861]]}

Bonds of each atom but hydrogen, with their lengths:
N1: C21 1.156
C2: C4 1.308, C16 1.308
C4: C2 1.308, C10 1.492, H15 1.086
C5: H6 1.088, C10 1.550, H14 1.091, C19 1.543
C9: H7 1.089, H8 1.090, C16 1.511, C21 1.465
C10: C4 1.492, C5 1.550, H12 1.090, C20 1.550
C16: C2 1.308, C9 1.511, H17 1.084
C19: C5 1.543, H11 1.088, H18 1.087, C20 1.544
C20: H3 1.090, C10 1.550, H13 1.088, C19 1.544
C21: N1 1.156, C9 1.465

Double bonds: C2=C4, C2=C16
Triple bond: N1#C21

SMILES: N#CCC=C=CC1CCC1

Atoms in the order of the SMILES: N1, C21, C9, C16, C2, C4, C10, C5, C19, C20

{"atoms": ["H", "H", "C", "C", "C", "C", "C", "C", "C", "H", "H", "H", "C", "H", "N", "C", "H", "N", "Br", "C"],
 "positions": [[-1.739, 0.994, -0.721], [0.055, 3.073, 2.055], [0.677, -2.011, -0.419], [1.575, 2.293, 0.848], [0.565, -1.098, 0.622], [0.03, -2.768, -2.656], [-0.352, 0.992, 1.634], [0.164, 2.375, 1.228], [-1.051, 0.162, -0.642], [0.206, 0.629, 2.492], [1.157, -1.234, 1.517], [-1.53, -0.61, -2.586], [-0.946, -0.74, -1.686], [-0.412, 2.757, 0.385], [2.691, 2.188, 0.567], [-0.296, -0.01, 0.519], [1.346, -2.855, -0.34], [0.117, -3.525, -3.528], [-2.18, 1.214, 2.287], [-0.078, -1.83, -1.575]]}

Bonds of each atom but hydrogen, with their lengths:
C3: C5 1.389, H17 1.080, C20 1.393
C4: C8 1.464, N15 1.156
C5: C3 1.389, H11 1.082, C16 1.391
C6: N18 1.158, C20 1.435
C7: C8 1.531, H10 1.086, C16 1.500, Br19 1.954
C8: H2 1.088, C4 1.464, C7 1.531, H14 1.090
C9: H1 1.083, C13 1.384, C16 1.396
C13: C9 1.384, H12 1.081, C20 1.398
N15: C4 1.156
C16: C5 1.391, C7 1.500, C9 1.396
N18: C6 1.158
Br19: C7 1.954
C20: C3 1.393, C6 1.435, C13 1.398

Triple bonds: C4#N15, C6#N18
Aromatic bonds: C3:C5, C3:C20, C5:C16, C9:C13, C9:C16, C13:C20

C7 [C@@H]: H10, Br19, C16 clockwise seen from C8

SMILES: N#CC[C@@H](Br)c1ccc(C#N)cc1

Atoms in the order of the SMILES: N15, C4, C8, C7, Br19, C16, C5, C3, C20, C6, N18, C13, C9

{"atoms": ["H", "H", "C", "C", "C", "C", "C", "H", "H", "C", "H", "H", "C", "H", "O", "H"],
 "positions": [[1.806, 1.072, -1.098], [2.452, -0.815, 0.405], [1.404, -0.588, 0.213], [-1.188, -0.132, -0.923], [-0.153, 0.382, -1.539], [0.478, 0.899, 2.229], [0.887, 0.218, 1.322], [-2.01, 0.602, 1.237], [0.141, 1.492, 3.043], [1.275, 0.12, -1.135], [-2.636, -1.572, -0.424], [0.865, -1.535, 0.184], [-2.142, -0.643, -0.183], [1.767, -0.483, -1.902], [-2.644, -0.066, 0.952], [-0.305, 1.051, -2.38]]}

Bonds of each atom but hydrogen, with their lengths:
C3: H2 1.089, C7 1.465, C10 1.528, H12 1.090
C4: C5 1.310, C13 1.311
C5: C4 1.310, C10 1.507, H16 1.085
C6: C7 1.206, H9 1.062
C7: C3 1.465, C6 1.206
C10: H1 1.091, C3 1.528, C5 1.507, H14 1.093
C13: C4 1.311, H11 1.079, O15 1.369
O15: H8 0.964, C13 1.369

Double bonds: C4=C5, C4=C13
Triple bond: C6#C7

SMILES: C#CCCC=C=CO

Atoms in the order of the SMILES: C6, C7, C3, C10, C5, C4, C13, O15

{"atoms": ["H", "C", "H", "H", "C", "C", "Cl", "H", "C", "C", "H", "H", "C", "H", "H", "H", "N", "H"],
 "positions": [[0.75, 2.415, -2.776], [-0.02, 0.115, 3.383], [-1.113, -2.297, 1.593], [0.577, -2.118, 1.168], [-0.035, 0.946, -1.631], [-0.747, -0.834, 0.05], [-0.423, -0.2, -3.036], [0.107, 0.784, 4.196], [-0.349, -1.564, 1.335], [0.339, 0.119, -0.421], [-0.976, 1.468, -1.483], [0.577, 0.827, 0.376], [-0.163, -0.656, 2.468], [1.864, 1.408, -2.12], [-0.953, -1.573, -0.723], [1.252, -0.437, -0.648], [0.982, 1.874, -1.957], [-1.672, -0.28, 0.225]]}

Bonds of each atom but hydrogen, with their lengths:
C2: H8 1.060, C13 1.205
C5: Cl7 1.854, C10 1.513, H11 1.086, N17 1.415
C6: C9 1.531, C10 1.520, H15 1.089, H18 1.092
Cl7: C5 1.854
C9: H3 1.090, H4 1.092, C6 1.531, C13 1.464
C10: C5 1.513, C6 1.520, H12 1.092, H16 1.093
C13: C2 1.205, C9 1.464
N17: H1 1.009, C5 1.415, H14 1.011

Triple bond: C2#C13

C5 [C@@H]: H11, N17, Cl7 clockwise seen from C10

SMILES: C#CCCC[C@@H](N)Cl

Atoms in the order of the SMILES: C2, C13, C9, C6, C10, C5, N17, Cl7

{"atoms": ["C", "C", "F", "C", "F", "H", "H", "H", "C", "H", "O", "C", "O", "H", "H", "C", "H", "C", "C", "H", "C", "H", "C", "C", "F", "C", "H", "H"],
 "positions": [[0.173, 0.486, -0.291], [0.514, -0.621, -1.067], [4.84, -0.732, 0.834], [-1.806, 1.138, -1.671], [4.894, -0.392, -1.289], [3.2, 1.087, 1.118], [-1.234, 1.796, -2.315], [-1.266, 1.969, 0.215], [1.144, 1.096, 0.497], [0.873, 1.937, 1.119], [-1.468, 1.129, 2.355], [-2.078, 0.257, 1.792], [-2.088, 0.096, 0.452], [-2.367, -1.746, 2.407], [2.075, -1.973, -1.655], [2.448, 0.614, 0.505], [-3.852, -0.924, 1.946], [-2.903, -0.8, 2.461], [4.193, -0.981, -0.309], [-3.228, 0.69, -3.144], [1.811, -1.113, -1.057], [-0.24, -1.096, -1.68], [-2.896, 0.53, -2.13], [-1.248, 1.001, -0.289], [4.258, -2.299, -0.527], [2.776, -0.489, -0.272], [-3.475, -0.133, -1.503], [-3.06, -0.531, 3.499]]}

Bonds of each atom but hydrogen, with their lengths:
C1: C2 1.394, C9 1.391, C24 1.511
C2: C1 1.394, C21 1.387, H22 1.082
F3: C19 1.337
C4: H7 1.084, C23 1.330, C24 1.497
F5: C19 1.341
C9: C1 1.391, H10 1.081, C16 1.390
O11: C12 1.204
C12: O11 1.204, O13 1.350, C18 1.498
O13: C12 1.350, C24 1.440
C16: H6 1.079, C9 1.390, C26 1.388
C18: C12 1.498, H14 1.089, H17 1.087, H28 1.084
C19: F3 1.337, F5 1.341, F25 1.337, C26 1.500
C21: C2 1.387, H15 1.080, C26 1.392
C23: C4 1.330, H20 1.079, H27 1.081
C24: C1 1.511, C4 1.497, H8 1.091, O13 1.440
F25: C19 1.337
C26: C16 1.388, C19 1.500, C21 1.392

Double bonds: C4=C23, O11=C12
Aromatic bonds: C1:C2, C1:C9, C2:C21, C9:C16, C16:C26, C21:C26

C24 [C@@H]: H8, O13, C1 clockwise seen from C4

SMILES: C=C[C@@H](OC(C)=O)c1ccc(C(F)(F)F)cc1

Atoms in the order of the SMILES: C23, C4, C24, O13, C12, C18, O11, C1, C9, C16, C26, C19, F3, F25, F5, C21, C2

{"atoms": ["H", "C", "H", "C", "C", "O", "H", "O", "N", "C", "H", "H", "C", "O"],
 "positions": [[0.453, -0.321, -3.084], [0.058, -0.323, 0.063], [2.757, 0.205, -1.712], [1.777, 0.007, -1.315], [1.385, -0.039, 0.059], [-0.405, -0.455, -1.21], [-0.44, -0.667, 2.091], [-2.792, 0.905, 0.819], [-1.694, 0.819, 1.342], [-0.933, -0.47, 1.146], [-1.678, -1.224, 0.914], [1.998, 0.124, 0.927], [0.656, -0.249, -2.032], [-1.143, 1.688, 1.995]]}

Bonds of each atom but hydrogen, with their lengths:
C2: C5 1.357, O6 1.361, C10 1.475
C4: H3 1.076, C5 1.430, C13 1.355
C5: C2 1.357, C4 1.430, H12 1.075
O6: C2 1.361, C13 1.358
O8: N9 1.219
N9: O8 1.219, C10 1.510, O14 1.219
C10: C2 1.475, H7 1.084, N9 1.510, H11 1.085
C13: H1 1.074, C4 1.355, O6 1.358
O14: N9 1.219

Double bond: O8=N9
Aromatic bonds: C2:C5, C2:O6, C4:C5, C4:C13, O6:C13

SMILES: O=[N+]([O-])Cc1ccco1

Atoms in the order of the SMILES: O8, N9, O14, C10, C2, C5, C4, C13, O6